# Heats of reaction (computed, isolated molecules, 298.15 K, from a machine-learned potential, ±0.7 kcal/mol)

{"reaction": "CSCSC(=O)CCC#N + hydrogen peroxide, OO -> CS(=O)CSC(=O)CCC#N + water, O", "type": "oxidation of the sulfur atom with hydrogen peroxide", "delta_h_kcal_per_mol": -51.1, "delta_g_kcal_per_mol": -49.6}
{"reaction": "CSCSC(=O)CCC#N + water, O -> CSCSC(=O)CCC(N)=O", "type": "addition of water to the C≡N bond", "delta_h_kcal_per_mol": -18.5, "delta_g_kcal_per_mol": -6.9}
{"reaction": "CSCSC(=O)CCC#N + methane, C -> CCC#N + CSCSC(C)=O", "type": "exchange of groups with methane", "delta_h_kcal_per_mol": 1.8, "delta_g_kcal_per_mol": -1.4}
{"reaction": "CSCSC(=O)CCC#N + chlorine, ClCl -> N#CCCC(=O)SCSCCl + hydrogen chloride, Cl", "type": "chlorination of a saturated carbon", "delta_h_kcal_per_mol": -25.3, "delta_g_kcal_per_mol": -25.0}
{"reaction": "CSCSC(=O)CCl + hydrogen peroxide, OO -> CSCS(=O)C(=O)CCl + water, O", "type": "oxidation of the sulfur atom with hydrogen peroxide", "delta_h_kcal_per_mol": -41.4, "delta_g_kcal_per_mol": -40.2}
{"reaction": "CSCSC(=O)CCl + chlorine, ClCl -> O=C(CCl)SCSCCl + hydrogen chloride, Cl", "type": "chlorination of a saturated carbon", "delta_h_kcal_per_mol": -26.6, "delta_g_kcal_per_mol": -25.5}
{"reaction": "CSCSC(=O)CCl + methane, C -> chloroethane, CCCl + CSCSC=O", "type": "exchange of groups with methane", "delta_h_kcal_per_mol": 4.5, "delta_g_kcal_per_mol": 2.5}
{"reaction": "CSCSC(=O)CCl + methane, C -> chloromethane, CCl + CSCSC(C)=O", "type": "exchange of groups with methane", "delta_h_kcal_per_mol": -1.0, "delta_g_kcal_per_mol": -3.0}
{"reaction": "CSCSC(=O)Cc1ccncc1 + hydrogen peroxide, OO -> CS(=O)CSC(=O)Cc1ccncc1 + water, O", "type": "oxidation of the sulfur atom with hydrogen peroxide", "delta_h_kcal_per_mol": -51.0, "delta_g_kcal_per_mol": -49.4}
{"reaction": "CSCSC(=O)Cc1ccncc1 + hydrogen peroxide, OO -> CSCS(=O)C(=O)Cc1ccncc1 + water, O", "type": "oxidation of the sulfur atom with hydrogen peroxide", "delta_h_kcal_per_mol": -41.9, "delta_g_kcal_per_mol": -40.8}
{"reaction": "CSCSC(=O)Cc1ccncc1 + methane, C -> CCc1ccncc1 + CSCSC=O", "type": "exchange of groups with methane", "delta_h_kcal_per_mol": 9.7, "delta_g_kcal_per_mol": 6.6}
{"reaction": "CSCSC(=O)Cc1ccncc1 + chlorine, ClCl -> CSCSC(=O)C(Cl)c1ccncc1 + hydrogen chloride, Cl", "type": "chlorination of a saturated carbon", "delta_h_kcal_per_mol": -24.8, "delta_g_kcal_per_mol": -24.1}
{"reaction": "CSCSC(C)=O + methane, C -> ethane, CC + CSCSC=O", "type": "exchange of groups with methane", "delta_h_kcal_per_mol": 10.2, "delta_g_kcal_per_mol": 10.1}
{"reaction": "CSCSC(C)=O + chlorine, ClCl -> CSCSC(=O)CCl + hydrogen chloride, Cl", "type": "chlorination of a saturated carbon", "delta_h_kcal_per_mol": -23.1, "delta_g_kcal_per_mol": -21.9}
{"reaction": "CSCSC(C)=O + chlorine, ClCl -> CSC(Cl)SC(C)=O + hydrogen chloride, Cl", "type": "chlorination of a saturated carbon", "delta_h_kcal_per_mol": -24.8, "delta_g_kcal_per_mol": -24.2}
{"reaction": "CSCSC(C)=O + hydrogen peroxide, OO -> CSCS(=O)C(C)=O + water, O", "type": "oxidation of the sulfur atom with hydrogen peroxide", "delta_h_kcal_per_mol": -42.2, "delta_g_kcal_per_mol": -40.8}
{"reaction": "C[Si](C)(C)CC(=O)SCC#N + hydrogen peroxide, OO -> C[Si](C)(C)CC(=O)S(=O)CC#N + water, O", "type": "oxidation of the sulfur atom with hydrogen peroxide", "delta_h_kcal_per_mol": -41.9, "delta_g_kcal_per_mol": -40.7}
{"reaction": "C[Si](C)(C)CC(=O)SCC#N + methane, C -> CC[Si](C)(C)C + N#CCSC=O", "type": "exchange of groups with methane", "delta_h_kcal_per_mol": 16.8, "delta_g_kcal_per_mol": 13.6}
{"reaction": "C[Si](C)(C)CC(=O)SCC#N + chlorine, ClCl -> C[Si](C)(CCl)CC(=O)SCC#N + hydrogen chloride, Cl", "type": "chlorination of a saturated carbon", "delta_h_kcal_per_mol": -25.2, "delta_g_kcal_per_mol": -24.5}
{"reaction": "C[Si](C)(C)CC(=O)SCC#N + methane, C -> hydrogen cyanide, C#N + CCSC(=O)C[Si](C)(C)C", "type": "exchange of groups with methane", "delta_h_kcal_per_mol": 5.8, "delta_g_kcal_per_mol": 5.3}
{"reaction": "C[Si](C)(C)CC(=O)SCCl + methane, C -> CC(=O)SCCl + C[Si](C)(C)C", "type": "exchange of groups with methane", "delta_h_kcal_per_mol": 5.1, "delta_g_kcal_per_mol": 3.0}
{"reaction": "C[Si](C)(C)CC(=O)SCCl + hydrogen peroxide, OO -> C[Si](C)(C)CC(=O)S(=O)CCl + water, O", "type": "oxidation of the sulfur atom with hydrogen peroxide", "delta_h_kcal_per_mol": -41.8, "delta_g_kcal_per_mol": -40.5}
{"reaction": "C[Si](C)(C)CC(=O)SCCl + chlorine, ClCl -> C[Si](C)(CCl)CC(=O)SCCl + hydrogen chloride, Cl", "type": "chlorination of a saturated carbon", "delta_h_kcal_per_mol": -25.7, "delta_g_kcal_per_mol": -24.8}
{"reaction": "C[Si](C)(C)CC(=O)SCCl + methane, C -> CC[Si](C)(C)C + O=CSCCl", "type": "exchange of groups with methane", "delta_h_kcal_per_mol": 16.3, "delta_g_kcal_per_mol": 13.1}
{"reaction": "C[Si](C)(C)CC(=O)SCc1ccncc1 + methane, C -> CC[Si](C)(C)C + O=CSCc1ccncc1", "type": "exchange of groups with methane", "delta_h_kcal_per_mol": 16.5, "delta_g_kcal_per_mol": 12.7}
{"reaction": "C[Si](C)(C)CC(=O)SCc1ccncc1 + nitric acid, O[N+](=O)[O-] -> C[Si](C)(C)CC(=O)SCc1ccncc1[N+](=O)[O-] + water, O", "type": "nitration of the aromatic ring with nitric acid", "delta_h_kcal_per_mol": -27.2, "delta_g_kcal_per_mol": -25.3}
{"reaction": "C[Si](C)(C)CC(=O)SCc1ccncc1 + chlorine, ClCl -> C[Si](C)(C)CC(=O)SC(Cl)c1ccncc1 + hydrogen chloride, Cl", "type": "chlorination of a saturated carbon", "delta_h_kcal_per_mol": -24.8, "delta_g_kcal_per_mol": -24.2}
{"reaction": "C[Si](C)(C)CC(=O)SCc1ccncc1 + hydrogen peroxide, OO -> C[Si](C)(C)CC(=O)S(=O)Cc1ccncc1 + water, O", "type": "oxidation of the sulfur atom with hydrogen peroxide", "delta_h_kcal_per_mol": -43.6, "delta_g_kcal_per_mol": -42.4}
{"reaction": "C[Si](C)(C)CSC(=O)COC(F)(F)F + chlorine, ClCl -> C[Si](C)(CCl)CSC(=O)COC(F)(F)F + hydrogen chloride, Cl", "type": "chlorination of a saturated carbon", "delta_h_kcal_per_mol": -25.4, "delta_g_kcal_per_mol": -24.6}
{"reaction": "C[Si](C)(C)CSC(=O)COC(F)(F)F + methane, C -> CCOC(F)(F)F + C[Si](C)(C)CSC=O", "type": "exchange of groups with methane", "delta_h_kcal_per_mol": 4.4, "delta_g_kcal_per_mol": 1.1}
{"reaction": "C[Si](C)(C)CSC(=O)COC(F)(F)F + hydrogen peroxide, OO -> C[Si](C)(C)CS(=O)C(=O)COC(F)(F)F + water, O", "type": "oxidation of the sulfur atom with hydrogen peroxide", "delta_h_kcal_per_mol": -40.2, "delta_g_kcal_per_mol": -39.2}
{"reaction": "C[Si](C)(C)CSC(=O)COC(F)(F)F + methane, C -> CC(=O)SC[Si](C)(C)C + COC(F)(F)F", "type": "exchange of groups with methane", "delta_h_kcal_per_mol": 0.4, "delta_g_kcal_per_mol": -3.6}
{"reaction": "Cc1ccc(CC(=O)SCBr)cc1 + methane, C -> CC(=O)SCBr + Cc1ccc(C)cc1", "type": "exchange of groups with methane", "delta_h_kcal_per_mol": 2.1, "delta_g_kcal_per_mol": -1.5}
{"reaction": "Cc1ccc(CC(=O)SCBr)cc1 + chlorine, ClCl -> Cc1ccc(CC(=O)SCBr)cc1Cl + hydrogen chloride, Cl", "type": "chlorination of the aromatic ring", "delta_h_kcal_per_mol": -30.1, "delta_g_kcal_per_mol": -28.7}
{"reaction": "Cc1ccc(CC(=O)SCBr)cc1 + chlorine, ClCl -> Cc1ccc(CC(=O)SC(Cl)Br)cc1 + hydrogen chloride, Cl", "type": "chlorination of a saturated carbon", "delta_h_kcal_per_mol": -22.6, "delta_g_kcal_per_mol": -21.8}
{"reaction": "Cc1ccc(CC(=O)SCBr)cc1 + hydrogen chloride, Cl -> Cc1ccc(CC(=O)SCCl)cc1 + hydrogen bromide, Br", "type": "exchange of bromine for chlorine", "delta_h_kcal_per_mol": 2.4, "delta_g_kcal_per_mol": 2.1}
{"reaction": "Cc1ccc(CSC(=O)CC(F)(F)F)cc1 + nitric acid, O[N+](=O)[O-] -> Cc1ccc(CSC(=O)CC(F)(F)F)cc1[N+](=O)[O-] + water, O", "type": "nitration of the aromatic ring with nitric acid", "delta_h_kcal_per_mol": -28.5, "delta_g_kcal_per_mol": -26.1}
{"reaction": "Cc1ccc(CSC(=O)CC(F)(F)F)cc1 + hydrogen peroxide, OO -> Cc1ccc(CS(=O)C(=O)CC(F)(F)F)cc1 + water, O", "type": "oxidation of the sulfur atom with hydrogen peroxide", "delta_h_kcal_per_mol": -44.3, "delta_g_kcal_per_mol": -42.7}
{"reaction": "Cc1ccc(CSC(=O)CC(F)(F)F)cc1 + chlorine, ClCl -> Cc1ccc(CSC(=O)CC(F)(F)F)cc1Cl + hydrogen chloride, Cl", "type": "chlorination of the aromatic ring", "delta_h_kcal_per_mol": -30.1, "delta_g_kcal_per_mol": -28.7}
{"reaction": "Cc1ccc(CSC(=O)CC(F)(F)F)cc1 + nitric acid, O[N+](=O)[O-] -> Cc1ccc(CSC(=O)CC(F)(F)F)c([N+](=O)[O-])c1 + water, O", "type": "nitration of the aromatic ring with nitric acid", "delta_h_kcal_per_mol": -28.8, "delta_g_kcal_per_mol": -26.9}
{"reaction": "N#CCCC(=O)SCC(=O)O + water, O -> NC(=O)CCC(=O)SCC(=O)O", "type": "addition of water to the C≡N bond", "delta_h_kcal_per_mol": -18.5, "delta_g_kcal_per_mol": -8.0}
{"reaction": "N#CCCC(=O)SCC(=O)O + methane, C -> CCSC(=O)CCC#N + formic acid, O=CO", "type": "exchange of groups with methane", "delta_h_kcal_per_mol": 6.0, "delta_g_kcal_per_mol": 3.4}
{"reaction": "N#CCCC(=O)SCC(=O)O + chlorine, ClCl -> N#CCCC(=O)SC(Cl)C(=O)O + hydrogen chloride, Cl", "type": "chlorination of a saturated carbon", "delta_h_kcal_per_mol": -21.4, "delta_g_kcal_per_mol": -20.7}
{"reaction": "N#CCCC(=O)SCC(=O)O + methane, C -> CC(=O)SCC(=O)O + CCC#N", "type": "exchange of groups with methane", "delta_h_kcal_per_mol": 1.3, "delta_g_kcal_per_mol": -1.0}
{"reaction": "N#CCCC(=O)SCC(N)=O + methane, C -> acetamide, CC(N)=O + CSC(=O)CCC#N", "type": "exchange of groups with methane", "delta_h_kcal_per_mol": 3.1, "delta_g_kcal_per_mol": -1.3}
{"reaction": "N#CCCC(=O)SCC(N)=O + chlorine, ClCl -> N#CC(Cl)CC(=O)SCC(N)=O + hydrogen chloride, Cl", "type": "chlorination of a saturated carbon", "delta_h_kcal_per_mol": -23.2, "delta_g_kcal_per_mol": -22.1}
{"reaction": "N#CCCC(=O)SCC(N)=O + water, O -> NC(=O)CCC(=O)SCC(N)=O", "type": "addition of water to the C≡N bond", "delta_h_kcal_per_mol": -19.7, "delta_g_kcal_per_mol": -7.9}
{"reaction": "N#CCCC(=O)SCC(N)=O + methane, C -> hydrogen cyanide, C#N + CCCC(=O)SCC(N)=O", "type": "exchange of groups with methane", "delta_h_kcal_per_mol": 7.9, "delta_g_kcal_per_mol": 7.6}